Computed reaction enthalpies from bond strengths (isolated molecules, 298.15 K, bond dissociation enthalpies in kJ/mol, from a machine-learned potential, ±2 kJ/mol):

NC(CCl)CC1CC1 + F → FCC1CC1 + NCCCl; broken C-C in NC(CCl)CC1CC1 327, F-H in F 570; formed C-F in FCC1CC1 462, C-H in NCCCl 375; ΔH 897 - 837 = 60 kJ/mol

NC(CCl)CCl + CCl → C + NC(Cl)(CCl)CCl; broken H-C in NC(CCl)CCl 368, C-Cl in CCl 350; formed H-C in C 438, C-Cl in NC(Cl)(CCl)CCl 314; ΔH 718 - 752 = -34 kJ/mol

NC(CS)CC=O + CCl → CC(CS)CC=O + NCl; broken C-N in NC(CS)CC=O 363, C-Cl in CCl 350; formed C-C in CC(CS)CC=O 368, N-Cl in NCl 256; ΔH 713 - 624 = 89 kJ/mol

NCC(N)CC(F)(F)F + N → NF + NCC(N)CC(F)F; broken F-C in NCC(N)CC(F)(F)F 532, N-H in N 449; formed F-N in NF 292, C-H in NCC(N)CC(F)F 424; ΔH 981 - 716 = 265 kJ/mol

NCC(N)CC1CC1 + N → NCC(N)CN + C1CC1; broken C-C in NCC(N)CC1CC1 414, N-H in N 449; formed C-N in NCC(N)CN 360, C-H in C1CC1 455; ΔH 863 - 815 = 48 kJ/mol